Calculated enthalpies of isomers (gas phase, 298.15 K, from a machine-learned potential, ±0.4 kcal/mol)

**C8H6O2**

isomer                      enthalpy above the lowest of these (kcal/mol)
O=C=COc1ccccc1              0.0
O=C=C/C=C/c1ccco1           0.8
O=CCC#Cc1ccco1              19.7
C#C[C@@H]1COC(=O)[C@H]1C#C  37.2
C#C[C@@H]1O[C@H]1c1ccco1    44.2
C#C/C=C/C(=O)OCC#C          49.2

**C5H9F2NS**

isomer                     enthalpy above the lowest of these (kcal/mol)
FC(F)[C@@H]1CNCSC1         0.0
FC(F)[C@@H]1C[C@@H](S)CN1  0.9

**C13H13N**

isomer                     enthalpy above the lowest of these (kcal/mol)
C=C(C)/C=C/Cc1ccc(C#N)cc1  0.0
C=C(C)/C=C\Cc1ccc(C#N)cc1  4.3

**C7H15ClO**

isomer                 enthalpy above the lowest of these (kcal/mol)
CC(C)(C)CC[C@@H](O)Cl  0.0
CC(C)(C)C[C@@H](O)CCl  2.4
CC(C)(C)[C@@H](Cl)CCO  3.4
CO[C@@H](Cl)CCC(C)C    11.1